# Tautomers (computed, isolated molecules, 298.15 K, ±0.03 eV)

{"tautomer_a": "O=c1cc([N+](=O)[O-])cc[nH]1", "tautomer_b": "O=[N+]([O-])c1ccnc(O)c1", "delta_h_a_to_b_ev": -0.049, "delta_g_a_to_b_ev": -0.042}
{"tautomer_a": "CC(=O)Oc1cc(S(C)(=O)=O)n[nH]1", "tautomer_b": "CC(=O)Oc1cc(S(C)(=O)=O)[nH]n1", "delta_h_a_to_b_ev": -0.034, "delta_g_a_to_b_ev": -0.043}
{"tautomer_a": "CC(=O)Oc1cc(S(C)(=O)=O)n[nH]1", "tautomer_b": "C=C(O)Oc1cc(S(C)(=O)=O)[nH]n1", "delta_h_a_to_b_ev": 1.021, "delta_g_a_to_b_ev": 1.055}
{"tautomer_a": "CC(=O)Oc1cc(S(C)(=O)=O)n[nH]1", "tautomer_b": "C=C(O)Oc1cc(S(C)(=O)=O)n[nH]1", "delta_h_a_to_b_ev": 1.204, "delta_g_a_to_b_ev": 1.214}
{"tautomer_a": "CC(=O)NC1CCN(c2ccccc2)C(=O)C1", "tautomer_b": "CC(=O)NC1C=C(O)N(c2ccccc2)CC1", "delta_h_a_to_b_ev": 0.807, "delta_g_a_to_b_ev": 0.805}
{"tautomer_a": "CC(=O)NC1CCN(c2ccccc2)C(=O)C1", "tautomer_b": "C=C(O)NC1C=C(O)N(c2ccccc2)CC1", "delta_h_a_to_b_ev": 2.016, "delta_g_a_to_b_ev": 2.046}
{"tautomer_a": "CC(=O)NC1CCN(c2ccccc2)C(=O)C1", "tautomer_b": "CC(O)=NC1C=C(O)N(c2ccccc2)CC1", "delta_h_a_to_b_ev": 1.462, "delta_g_a_to_b_ev": 1.491}
{"tautomer_a": "CC(=O)NC1CCN(c2ccccc2)C(=O)C1", "tautomer_b": "CC(O)=NC1CCN(c2ccccc2)C(=O)C1", "delta_h_a_to_b_ev": 0.534, "delta_g_a_to_b_ev": 0.550}
{"tautomer_a": "O=C(CCc1ccccc1)NC[N+](=O)[O-]", "tautomer_b": "[O-][N+](O)=CN=C(O)CCc1ccccc1", "delta_h_a_to_b_ev": 0.836, "delta_g_a_to_b_ev": 0.860}
{"tautomer_a": "O=C(CCc1ccccc1)NC[N+](=O)[O-]", "tautomer_b": "O=[N+]([O-])CNC(O)=CCc1ccccc1", "delta_h_a_to_b_ev": 1.072, "delta_g_a_to_b_ev": 1.058}
{"tautomer_a": "O=C(CCc1ccccc1)NC[N+](=O)[O-]", "tautomer_b": "[O-][N+](O)=CNC(O)=CCc1ccccc1", "delta_h_a_to_b_ev": 1.476, "delta_g_a_to_b_ev": 1.433}
{"tautomer_a": "O=C(CCc1ccccc1)NC[N+](=O)[O-]", "tautomer_b": "O=C(CCc1ccccc1)NC=[N+]([O-])O", "delta_h_a_to_b_ev": 0.578, "delta_g_a_to_b_ev": 0.570}
{"tautomer_a": "CC(C)COc1cccc(S)c1", "tautomer_b": "CC(C)COC1=CC=CC(=S)C1", "delta_h_a_to_b_ev": 0.897, "delta_g_a_to_b_ev": 0.899}
{"tautomer_a": "Oc1ccc(C(F)F)[nH]1", "tautomer_b": "O=C1CC=C(C(F)F)N1", "delta_h_a_to_b_ev": -0.267, "delta_g_a_to_b_ev": -0.265}
{"tautomer_a": "Oc1ccc(C(F)F)[nH]1", "tautomer_b": "OC1=NC(C(F)F)=CC1", "delta_h_a_to_b_ev": 0.191, "delta_g_a_to_b_ev": 0.214}
{"tautomer_a": "O=C(O)C(Oc1ccccc1)C(=O)O", "tautomer_b": "O=C(O)C(Oc1ccccc1)=C(O)O", "delta_h_a_to_b_ev": 0.260, "delta_g_a_to_b_ev": 0.273}
{"tautomer_a": "COP(=O)(OC)Oc1ccc(NC(C)=O)cc1", "tautomer_b": "C=C(O)Nc1ccc(OP(=O)(OC)OC)cc1", "delta_h_a_to_b_ev": 1.077, "delta_g_a_to_b_ev": 1.112}
{"tautomer_a": "COP(=O)(OC)Oc1ccc(NC(C)=O)cc1", "tautomer_b": "COP(=O)(OC)Oc1ccc(N=C(C)O)cc1", "delta_h_a_to_b_ev": 0.430, "delta_g_a_to_b_ev": 0.454}